**Binding of pairs of molecules (computed, gas phase, best geometry found, against the relaxed molecules far apart, from a machine-learned potential, ±0.004 eV)**

pair: binding energy (eV), closest contact
c1cc[nH+]cc1 with BrBr: 0.309, H···Br 2.44 Å

14
c1cc[nH+]cc1 and BrBr, binding energy 0.309 eV
C 1.916 0.220 -0.627
C 1.384 -1.063 -0.716
C 0.056 -1.257 -0.403
N -0.692 -0.210 -0.021
C -0.212 1.040 0.075
C 1.110 1.283 -0.230
H 2.955 0.392 -0.867
H 1.987 -1.903 -1.022
H -0.438 -2.214 -0.441
H -1.672 -0.371 0.212
H -0.909 1.798 0.396
H 1.497 2.286 -0.154
Br -3.959 -0.597 1.041
Br -3.024 0.595 2.756